Bonds broken and formed (computed, isolated molecules, 298.15 K, bond dissociation enthalpies in kJ/mol, ±2 kJ/mol)

C#CCC(O)(O)C[SiH3] + F → C#CF + CC(O)(O)C[SiH3]; broken C-C in C#CCC(O)(O)C[SiH3] 530, F-H in F 570; formed C-F in C#CF 542, C-H in CC(O)(O)C[SiH3] 432; ΔH 1100 - 974 = 126 kJ/mol

CCCS(=O)(=O)NCOC + [H][H] → C + CCCS(=O)(=O)NCO; broken C-O in CCCS(=O)(=O)NCOC 350, H-H in [H][H] 435; formed C-H in C 438, O-H in CCCS(=O)(=O)NCO 450; ΔH 785 - 888 = -103 kJ/mol

CC(=O)Oc1ccc(C=O)cn1 + O → CC(=O)OO + O=Cc1cccnc1; broken O-C in CC(=O)Oc1ccc(C=O)cn1 412, O-H in O 496; formed O-O in CC(=O)OO 192, C-H in O=Cc1cccnc1 450; ΔH 908 - 642 = 266 kJ/mol

C=C(C)[Si](C)(C)C + O → C=C(CO)[Si](C)(C)C + [H][H]; broken C-H in C=C(C)[Si](C)(C)C 363, O-H in O 496; formed C-O in C=C(CO)[Si](C)(C)C 339, H-H in [H][H] 435; ΔH 859 - 774 = 85 kJ/mol

CC#CC1CCC=CC1c1ccc(N)cc1 + [H][H] → C + C#CC1CCC=CC1c1ccc(N)cc1; broken C-C in CC#CC1CCC=CC1c1ccc(N)cc1 523, H-H in [H][H] 435; formed C-H in C 438, C-H in C#CC1CCC=CC1c1ccc(N)cc1 556; ΔH 958 - 994 = -36 kJ/mol

CCc1cscc1S + C → Cc1cscc1S + CC; broken C-C in CCc1cscc1S 446, C-H in C 438; formed C-C in Cc1cscc1S 449, C-H in CC 423; ΔH 884 - 872 = 12 kJ/mol